**Enthalpies of isomers (computed, gas phase, 298.15 K)**

C10H8F3NS (±0.7 kcal/mol)

| isomer | relative enthalpy (kcal/mol) |
| --- | --- |
| CSc1c[nH]c2cc(C(F)(F)F)ccc12 | 0.0 |
| CSc1ccc2c(C(F)(F)F)c[nH]c2c1 | 0.8 |

C6H4N2O2 (±0.5 kcal/mol)

| isomer | relative enthalpy (kcal/mol) |
| --- | --- |
| N#Cc1nccc(O)c1O | 0.0 |
| O=Cc1cnc(C=O)nc1 | 14.4 |
| C#Cc1nc(C(N)=O)co1 | 28.5 |
| C#Cc1cc(C(=O)O)[nH]n1 | 29.1 |
| O=Cc1ccc(C=O)nn1 | 30.9 |

C6H12O2 (±0.18 kcal/mol)

| isomer | relative enthalpy (kcal/mol) |
| --- | --- |
| CO[C@@H]1CC[C@H](O)C1 | 0.0 |
| CO[C@@H]1CC[C@@H](O)C1 | 1.2 |

C11H10ClF (±0.6 kcal/mol)

| isomer | relative enthalpy (kcal/mol) |
| --- | --- |
| C#CC[C@@H](F)Cc1ccc(Cl)cc1 | 0.0 |
| CC#C[C@@H](F)Cc1ccc(Cl)cc1 | 0.3 |

C11H12F3N5O3S (±0.3 kcal/mol)

| isomer | relative enthalpy (kcal/mol) |
| --- | --- |
| N#CC[C@@H]1[C@H](OC(=O)n2nc(S)cc2N)COCN1C(F)(F)F | 0.0 |
| N#CC[C@@H]1[C@@H](OC(=O)n2nc(S)cc2N)COCN1C(F)(F)F | 1.9 |

C10H7ClN2O4 (±0.3 kcal/mol)

| isomer | relative enthalpy (kcal/mol) |
| --- | --- |
| O=C1NC(=O)[C@@H](c2ccc([N+](=O)[O-])cc2)[C@@H]1Cl | 0.0 |
| O=C1NC(=O)[C@@H](c2ccc([N+](=O)[O-])cc2)[C@H]1Cl | 1.1 |

C15H26O2S (±0.3 kcal/mol)

| isomer | relative enthalpy (kcal/mol) |
| --- | --- |
| CCO[C@@]1(O[C@@H]2CCC[C@H]2SC)CCC[C@H]2C[C@H]21 | 0.0 |
| CCO[C@@]1(O[C@@H]2CCC[C@H]2SC)CCC[C@@H]2C[C@@H]21 | 0.0 |
| CCO[C@@]1(O[C@@H]2CCC[C@@H]2SC)CCC[C@H]2C[C@H]21 | 1.8 |

C8H9F3O2 (±0.2 kcal/mol)

| isomer | relative enthalpy (kcal/mol) |
| --- | --- |
| C=C/C=C(\CCO)C(=O)C(F)(F)F | 0.0 |
| C=C/C=C(/CCO)C(=O)C(F)(F)F | 3.8 |